# Electron affinities of radicals (computed, isolated molecules, 298.15 K, machine-learned potential, ±0.019 eV)

| radical | anion | electron affinity (eV) |
| --- | --- | --- |
| [CH2]S(=O)(=O)NCF | [CH2-]S(=O)(=O)NCF | 2.315 |
| CS(=O)(=O)[N]CF | CS(=O)(=O)[N-]CF | 3.490 |